**Calculated effects of one substituent (isolated molecules, 298.15 K, machine-learned potential, ±2 kJ/mol)**

Bond dissociation enthalpy

substituent	molecule	product	bond dissociation enthalpy (kJ/mol)
fluoromethyl	CN(C)c1ccc(CF)cc1	CN(C)c1[c]cc(CF)cc1 + [H]	461.7
dimethylphosphino	CN(C)c1ccc(P(C)C)cc1	CN(C)c1[c]cc(P(C)C)cc1 + [H]	463.0
dimethylamino	CN(C)c1ccc(N(C)C)cc1	CN(C)c1[c]cc(N(C)C)cc1 + [H]	463.5
tert-butyl	CN(C)c1ccc(C(C)(C)C)cc1	CN(C)c1[c]cc(C(C)(C)C)cc1 + [H]	463.8
isopropyl	CC(C)c1ccc(N(C)C)cc1	CC(C)c1c[c]c(N(C)C)cc1 + [H]	463.9
methyl	Cc1ccc(N(C)C)cc1	Cc1c[c]c(N(C)C)cc1 + [H]	464.3
cyclopropyl	CN(C)c1ccc(C2CC2)cc1	CN(C)c1[c]cc(C2CC2)cc1 + [H]	464.3
ethyl	CCc1ccc(N(C)C)cc1	CCc1c[c]c(N(C)C)cc1 + [H]	464.4
methoxy	COc1ccc(N(C)C)cc1	COc1c[c]c(N(C)C)cc1 + [H]	464.5
aminomethyl	CN(C)c1ccc(CN)cc1	CN(C)c1[c]cc(CN)cc1 + [H]	464.5
hydroxymethyl	CN(C)c1ccc(CO)cc1	CN(C)c1[c]cc(CO)cc1 + [H]	464.5
amino	CN(C)c1ccc(N)cc1	CN(C)c1[c]cc(N)cc1 + [H]	464.6
methylthio	CSc1ccc(N(C)C)cc1	CSc1c[c]c(N(C)C)cc1 + [H]	464.6
4-methylphenyl	Cc1ccc(-c2ccc(N(C)C)cc2)cc1	Cc1ccc(-c2c[c]c(N(C)C)cc2)cc1 + [H]	464.8
acetamido	CC(=O)Nc1ccc(N(C)C)cc1	CC(=O)Nc1c[c]c(N(C)C)cc1 + [H]	464.9
H	CN(C)c1ccccc1	CN(C)c1[c]cccc1 + [H]	465.0
phenyl	CN(C)c1ccc(-c2ccccc2)cc1	CN(C)c1[c]cc(-c2ccccc2)cc1 + [H]	465.0
acetyl	CC(=O)c1ccc(N(C)C)cc1	CC(=O)c1c[c]c(N(C)C)cc1 + [H]	465.1
benzyl	CN(C)c1ccc(Cc2ccccc2)cc1	CN(C)c1[c]cc(Cc2ccccc2)cc1 + [H]	465.1
mercapto	CN(C)c1ccc(S)cc1	CN(C)c1[c]cc(S)cc1 + [H]	465.1
formyl	CN(C)c1ccc(C=O)cc1	CN(C)c1[c]cc(C=O)cc1 + [H]	465.5
hydroxy	CN(C)c1ccc(O)cc1	CN(C)c1[c]cc(O)cc1 + [H]	465.6
vinyl	C=Cc1ccc(N(C)C)cc1	C=Cc1c[c]c(N(C)C)cc1 + [H]	465.7
carbamoyl	CN(C)c1ccc(C(N)=O)cc1	CN(C)c1[c]cc(C(N)=O)cc1 + [H]	465.8
bromo	CN(C)c1ccc(Br)cc1	CN(C)c1[c]cc(Br)cc1 + [H]	465.8
acetoxy	CC(=O)Oc1ccc(N(C)C)cc1	CC(=O)Oc1c[c]c(N(C)C)cc1 + [H]	465.9
ethynyl	C#Cc1ccc(N(C)C)cc1	C#Cc1c[c]c(N(C)C)cc1 + [H]	466.1
chloro	CN(C)c1ccc(Cl)cc1	CN(C)c1[c]cc(Cl)cc1 + [H]	466.2
methoxycarbonyl	COC(=O)c1ccc(N(C)C)cc1	COC(=O)c1c[c]c(N(C)C)cc1 + [H]	466.4
fluoro	CN(C)c1ccc(F)cc1	CN(C)c1[c]cc(F)cc1 + [H]	466.4
carboxy	CN(C)c1ccc(C(=O)O)cc1	CN(C)c1[c]cc(C(=O)O)cc1 + [H]	466.9
methylsulfonyloxy	CN(C)c1ccc(OS(C)(=O)=O)cc1	CN(C)c1[c]cc(OS(C)(=O)=O)cc1 + [H]	466.9
nitroamino	CN(C)c1ccc(N[N+](=O)[O-])cc1	CN(C)c1[c]cc(N[N+](=O)[O-])cc1 + [H]	467.1
methylsulfonyl	CN(C)c1ccc(S(C)(=O)=O)cc1	CN(C)c1[c]cc(S(C)(=O)=O)cc1 + [H]	467.4
sulfooxy	CN(C)c1ccc(OS(=O)(=O)O)cc1	CN(C)c1[c]cc(OS(=O)(=O)O)cc1 + [H]	467.7
trifluoromethyl	CN(C)c1ccc(C(F)(F)F)cc1	CN(C)c1[c]cc(C(F)(F)F)cc1 + [H]	467.9
cyano	CN(C)c1ccc(C#N)cc1	CN(C)c1[c]cc(C#N)cc1 + [H]	468.2
nitro	CN(C)c1ccc([N+](=O)[O-])cc1	CN(C)c1[c]cc([N+](=O)[O-])cc1 + [H]	468.7

substituent	molecule	product	bond dissociation enthalpy (kJ/mol)
trimethylsilyl	COC(=O)c1cccc([Si](C)(C)C)c1	COC(=O)c1[c]ccc([Si](C)(C)C)c1 + [H]	474.6
dihydroxyboryl	COC(=O)c1cccc(B(O)O)c1	COC(=O)c1[c]ccc(B(O)O)c1 + [H]	475.1
H	COC(=O)c1ccccc1	COC(=O)c1[c]cccc1 + [H]	475.6
aminomethyl	COC(=O)c1cccc(CN)c1	COC(=O)c1[c]ccc(CN)c1 + [H]	476.2
acetyl	COC(=O)c1cccc(C(C)=O)c1	COC(=O)c1[c]ccc(C(C)=O)c1 + [H]	476.5
hydroxymethyl	COC(=O)c1cccc(CO)c1	COC(=O)c1[c]ccc(CO)c1 + [H]	476.6
formyl	COC(=O)c1cccc(C=O)c1	COC(=O)c1[c]ccc(C=O)c1 + [H]	476.6
methoxycarbonyl	COC(=O)c1cccc(C(=O)OC)c1	COC(=O)c1[c]ccc(C(=O)OC)c1 + [H]	476.8
phenyl	COC(=O)c1cccc(-c2ccccc2)c1	COC(=O)c1[c]ccc(-c2ccccc2)c1 + [H]	477.1
chloromethyl	COC(=O)c1cccc(CCl)c1	COC(=O)c1[c]ccc(CCl)c1 + [H]	477.1
carboxy	COC(=O)c1cccc(C(=O)O)c1	COC(=O)c1[c]ccc(C(=O)O)c1 + [H]	477.2
ethynyl	C#Cc1cccc(C(=O)OC)c1	C#Cc1cc[c]c(C(=O)OC)c1 + [H]	477.6
cyclopropyl	COC(=O)c1cccc(C2CC2)c1	COC(=O)c1[c]ccc(C2CC2)c1 + [H]	478.1
trifluoromethyl	COC(=O)c1cccc(C(F)(F)F)c1	COC(=O)c1[c]ccc(C(F)(F)F)c1 + [H]	478.5
cyano	COC(=O)c1cccc(C#N)c1	COC(=O)c1[c]ccc(C#N)c1 + [H]	478.8
acetamido	COC(=O)c1cccc(NC(C)=O)c1	COC(=O)c1[c]ccc(NC(C)=O)c1 + [H]	478.9
amino	COC(=O)c1cccc(N)c1	COC(=O)c1[c]ccc(N)c1 + [H]	479.7
fluoro	COC(=O)c1cccc(F)c1	COC(=O)c1[c]ccc(F)c1 + [H]	479.9
dimethylamino	COC(=O)c1cccc(N(C)C)c1	COC(=O)c1[c]ccc(N(C)C)c1 + [H]	480.0
nitro	COC(=O)c1cccc([N+](=O)[O-])c1	COC(=O)c1[c]ccc([N+](=O)[O-])c1 + [H]	480.1

Deprotonation enthalpy

substituent	molecule	product	deprotonation enthalpy (kJ/mol)
carboxy	NCCNC(=O)NCC(=O)O	NCCNC(=O)[N-]CC(=O)O	1423.3
methylsulfonyl	CS(=O)(=O)CNC(=O)NCCN	CS(=O)(=O)C[N-]C(=O)NCCN	1437.9
cyano	N#CCNC(=O)NCCN	N#CC[N-]C(=O)NCCN	1441.1
nitro	NCCNC(=O)NC[N+](=O)[O-]	NCCNC(=O)[N-]C[N+](=O)[O-]	1442.6
carbamoyl	NCCNC(=O)NCC(N)=O	NCCNC(=O)[N-]CC(N)=O	1454.1
trifluoromethyl	NCCNC(=O)NCC(F)(F)F	NCCNC(=O)[N-]CC(F)(F)F	1454.3
mercapto	NCCNC(=O)NCS	NCCNC(=O)[N-]CS	1462.6
acetyl	CC(=O)CNC(=O)NCCN	CC(=O)C[N-]C(=O)NCCN	1465.4
formyl	NCCNC(=O)NCC=O	NCCNC(=O)[N-]CC=O	1467.9
acetoxy	CC(=O)OCNC(=O)NCCN	CC(=O)OC[N-]C(=O)NCCN	1468.3
hydroxymethyl	NCCNC(=O)NCCO	NCCNC(=O)[N-]CCO	1473.0
hydroxy	NCCNC(=O)NCO	NCCNC(=O)[N-]CO	1475.9
acetamido	CC(=O)NCNC(=O)NCCN	CC(=O)NC[N-]C(=O)NCCN	1476.4
fluoro	NCCNC(=O)NCF	NCCNC(=O)[N-]CF	1477.3
ethynyl	C#CCNC(=O)NCCN	C#CC[N-]C(=O)NCCN	1478.7
methylthio	CSCNC(=O)NCCN	CSC[N-]C(=O)NCCN	1480.0
phenyl	NCCNC(=O)NCc1ccccc1	NCCNC(=O)[N-]Cc1ccccc1	1481.6
methoxycarbonyl	COC(=O)CNC(=O)NCCN	COC(=O)C[N-]C(=O)NCCN	1484.0
benzyl	NCCNC(=O)NCCc1ccccc1	NCCNC(=O)[N-]CCc1ccccc1	1485.6
methoxy	COCNC(=O)NCCN	COC[N-]C(=O)NCCN	1487.7
amino	NCCNC(=O)NCN	NCCNC(=O)[N-]CN	1489.9
tert-butyl	CC(C)(C)CNC(=O)NCCN	CC(C)(C)C[N-]C(=O)NCCN	1490.0
aminomethyl	NCCNC(=O)NCCN	NCC[N-]C(=O)NCCN	1491.2
vinyl	C=CCNC(=O)NCCN	C=CC[N-]C(=O)NCCN	1491.7
isopropyl	CC(C)CNC(=O)NCCN	CC(C)C[N-]C(=O)NCCN	1492.2
cyclopropyl	NCCNC(=O)NCC1CC1	NCCNC(=O)[N-]CC1CC1	1493.8
ethyl	CCCNC(=O)NCCN	CCC[N-]C(=O)NCCN	1494.4
methyl	CCNC(=O)NCCN	CC[N-]C(=O)NCCN	1496.8
dimethylamino	CN(C)CNC(=O)NCCN	CN(C)C[N-]C(=O)NCCN	1499.4
H	CNC(=O)NCCN	C[N-]C(=O)NCCN	1502.9